Computed reaction thermochemistry (gas phase, 298.15 K, ±3 kJ/mol)

reaction: type | reaction enthalpy (kJ/mol)
NNc1cccc(F)c1 + chlorine (ClCl) ⇌ NNc1ccc(Cl)c(F)c1 + hydrogen chloride (Cl): chlorination of the aromatic ring | -110.2
NNc1cccc(F)c1 + chlorine (ClCl) ⇌ NNc1cc(F)cc(Cl)c1 + hydrogen chloride (Cl): chlorination of the aromatic ring | -120.7
NNc1cccc(F)c1 + nitric acid (O[N+](=O)[O-]) ⇌ NNc1cc(F)cc([N+](=O)[O-])c1 + water (O): nitration of the aromatic ring with nitric acid | -123.6
NNc1cccc(F)c1 + nitric acid (O[N+](=O)[O-]) ⇌ NNc1cccc(F)c1[N+](=O)[O-] + water (O): nitration of the aromatic ring with nitric acid | -100.5
NNc1cccc(S(=O)(=O)c2cnccn2)c1 + chlorine (ClCl) ⇌ NNc1cccc(S(=O)(=O)c2cncc(Cl)n2)c1 + hydrogen chloride (Cl): chlorination of the aromatic ring | -123.7
NNc1cccc(S(=O)(=O)c2cnccn2)c1 + nitric acid (O[N+](=O)[O-]) ⇌ NNc1cccc(S(=O)(=O)c2cncc([N+](=O)[O-])n2)c1 + water (O): nitration of the aromatic ring with nitric acid | -109.2
NNc1cccc(S(=O)(=O)c2cnccn2)c1 + chlorine (ClCl) ⇌ NNc1cccc(S(=O)(=O)c2nccnc2Cl)c1 + hydrogen chloride (Cl): chlorination of the aromatic ring | -104.8
NNc1cccc(S(=O)(=O)c2cnccn2)c1 + nitric acid (O[N+](=O)[O-]) ⇌ NNc1cccc(S(=O)(=O)c2cnc([N+](=O)[O-])cn2)c1 + water (O): nitration of the aromatic ring with nitric acid | -103.5
NNc1ccccc1Br + hydrogen chloride (Cl) ⇌ NNc1ccccc1Cl + hydrogen bromide (Br): exchange of bromine for chlorine | 5.0
NNc1ccccc1Br + chlorine (ClCl) ⇌ NNc1ccc(Cl)cc1Br + hydrogen chloride (Cl): chlorination of the aromatic ring | -118.8
NNc1ccccc1Br + chlorine (ClCl) ⇌ NNc1cccc(Cl)c1Br + hydrogen chloride (Cl): chlorination of the aromatic ring | -114.5
NNc1ccccc1Br + nitric acid (O[N+](=O)[O-]) ⇌ NNc1c(Br)cccc1[N+](=O)[O-] + water (O): nitration of the aromatic ring with nitric acid | -99.8
NNc1ccccc1Br + nitric acid (O[N+](=O)[O-]) ⇌ NNc1cc([N+](=O)[O-])ccc1Br + water (O): nitration of the aromatic ring with nitric acid | -127.0